**Conformers, computed (isolated molecules, atoms numbered as in the SMILES, hydrogens last, from a machine-learned potential, ±0.1 kcal/mol)**

**CNc1nc(N(C)C)c(/N=C/c2cc(C(F)(F)F)ccc2SC)o1**

conformer,shape,ΔE (kcal/mol)
1,C1-N2-C3-N4 14°; N4-C5-N6-C7 27°; C5-C9-N10-C11 -180°; N10-C11-C12-C13 8°; C13-C14-C15-F16 14°,0.00
2,C1-N2-C3-N4 13°; N4-C5-N6-C7 173°; C5-C9-N10-C11 180°; N10-C11-C12-C13 7°; C13-C14-C15-F16 97°,0.02
3,C1-N2-C3-N4 13°; N4-C5-N6-C7 -174°; C5-C9-N10-C11 -179°; N10-C11-C12-C13 6°; C13-C14-C15-F16 160°,0.16
4,C1-N2-C3-N4 -163°; N4-C5-N6-C7 172°; C5-C9-N10-C11 -179°; N10-C11-C12-C13 8°; C13-C14-C15-F16 95°,0.63
5,C1-N2-C3-N4 164°; N4-C5-N6-C7 -173°; C5-C9-N10-C11 179°; N10-C11-C12-C13 4°; C13-C14-C15-F16 92°,0.80

**CNc1nc(N(C)C)c(/N=C\c2cc(C(F)(F)F)ccc2SC)o1**

conformer,shape,ΔE (kcal/mol)
1,C1-N2-C3-N4 14°; N4-C5-N6-C7 20°; C5-C9-N10-C11 -174°; N10-C11-C12-C13 44°; C13-C14-C15-F16 45°,0.00
2,C1-N2-C3-N4 12°; N4-C5-N6-C7 -169°; C5-C9-N10-C11 180°; N10-C11-C12-C13 47°; C13-C14-C15-F16 168°,0.03
3,C1-N2-C3-N4 161°; N4-C5-N6-C7 -24°; C5-C9-N10-C11 179°; N10-C11-C12-C13 47°; C13-C14-C15-F16 -5°,0.41
4,C1-N2-C3-N4 -160°; N4-C5-N6-C7 22°; C5-C9-N10-C11 -177°; N10-C11-C12-C13 -48°; C13-C14-C15-F16 117°,0.89
5,C1-N2-C3-N4 -165°; N4-C5-N6-C7 -168°; C5-C9-N10-C11 178°; N10-C11-C12-C13 46°; C13-C14-C15-F16 55°,3.11

**CC(=O)Nc1nc(C#N)cc(C(C)(C)C)n1**

conformer,shape,ΔE (kcal/mol)
1,C1-C2-N4-C5 0°; C2-N4-C5-N6 0°; C10-C11-C12-C13 0°,0.00
2,C1-C2-N4-C5 1°; C2-N4-C5-N6 179°; C10-C11-C12-C13 121°,0.21
3,C1-C2-N4-C5 0°; C2-N4-C5-N6 0°; C10-C11-C12-C13 60°,0.59
4,C1-C2-N4-C5 0°; C2-N4-C5-N6 -180°; C10-C11-C12-C13 180°,0.91
5,C1-C2-N4-C5 177°; C2-N4-C5-N6 171°; C10-C11-C12-C13 0°,2.70